**Computed conformers of O=C(O)C[C@H]1CC[C@H]1Oc1ccccc1 (gas phase, atoms numbered as in the SMILES, hydrogens last, ±0.1 kcal/mol)**

conformer: shape | ΔE (kcal/mol)
- 1: O1-C2-O3-H16 1°; O1-C2-C4-C5 7°; C2-C4-C5-C6 76°; C7-C8-O9-C10 179°; C8-O9-C10-C11 178° | 0.00
- 2: O1-C2-O3-H16 0°; O1-C2-C4-C5 -102°; C2-C4-C5-C6 71°; C7-C8-O9-C10 -178°; C8-O9-C10-C11 -6° | 0.53
- 3: O1-C2-O3-H16 1°; O1-C2-C4-C5 -34°; C2-C4-C5-C6 -177°; C7-C8-O9-C10 -162°; C8-O9-C10-C11 -17° | 0.63
- 4: O1-C2-O3-H16 0°; O1-C2-C4-C5 5°; C2-C4-C5-C6 76°; C7-C8-O9-C10 -74°; C8-O9-C10-C11 0° | 0.79